Bond strengths of SCC#CCBr, calculated (isolated molecules, 298.15 K, ±0.4 kcal/mol)

bond,radicals formed,bond dissociation enthalpy (kcal/mol)
C-Br,[CH2]C#CCS + [Br],56.5
C-S,[SH] + [CH2]C#CCBr,61.0
C-H,S[CH]C#CCBr + [H],82.7
S-H,[S]CC#CCBr + [H],87.7
C-H,SCC#C[CH]Br + [H],87.8
C-C,[CH2]S + [C]#CCBr,117.5
C-C,[C]#CCS + [CH2]Br,122.1